Conformers (calculated, isolated molecules, atoms numbered as in the SMILES, hydrogens last, from a machine-learned potential, ±0.004 eV)

C[S@@](=O)CO:

conformer  shape                                                                energy above the lowest (eV)
1          C1-S2-C4-O5 -71°; S2-C4-O5-H11 -38°; hydrogen bond O5-H···O3 2.06 Å  0.000
2          C1-S2-C4-O5 -162°; S2-C4-O5-H11 48°; hydrogen bond O5-H···O3 2.27 Å  0.076
3          C1-S2-C4-O5 66°; S2-C4-O5-H11 77°                                    0.152

CSCO:

conformer  shape                                 energy above the lowest (eV)
1          C1-S2-C3-O4 65°; S2-C3-O4-H10 54°     0.000
2          C1-S2-C3-O4 -67°; S2-C3-O4-H10 169°   0.126
3          C1-S2-C3-O4 -179°; S2-C3-O4-H10 0°    0.255
4          C1-S2-C3-O4 -180°; S2-C3-O4-H10 175°  0.270

C[Si](C)(C)CO:

conformer  shape                                  energy above the lowest (eV)
1          C1-Si2-C5-O6 -61°; Si2-C5-O6-H18 180°  0.000
2          C1-Si2-C5-O6 62°; Si2-C5-O6-H18 59°    0.038

N#CCO:

conformer  shape              energy above the lowest (eV)
1          C2-C3-O4-H7 60°    0.000
2          C2-C3-O4-H7 -180°  0.066

OCC(F)(F)F:

conformer  shape                                energy above the lowest (eV)
1          H7-O1-C2-C3 65°; O1-C2-C3-F4 -178°   0.000
2          H7-O1-C2-C3 -177°; O1-C2-C3-F4 180°  0.083

OCC(F)F:

conformer  shape                                energy above the lowest (eV)
1          H6-O1-C2-C3 -66°; O1-C2-C3-F4 63°    0.000
2          H6-O1-C2-C3 -55°; O1-C2-C3-F4 -61°   0.054
3          H6-O1-C2-C3 171°; O1-C2-C3-F4 172°   0.083
4          H6-O1-C2-C3 82°; O1-C2-C3-F4 -177°   0.099
5          H6-O1-C2-C3 -180°; O1-C2-C3-F4 -59°  0.164